# Bonds broken and formed, computed (isolated molecules, 298.15 K, bond dissociation enthalpies in kcal/mol, ±0.4 kcal/mol)

C=COCCO + O -> OCO + C=COC: ΔH 8.2 kcal/mol
  broken: C-C in C=COCCO 86.8, O-H in O 118.6
  formed: C-O in OCO 98.7, C-H in C=COC 98.5